Proton affinities of NC(=O)C1CCCC(Cl)O1, calculated (gas phase, 298.15 K, from a machine-learned potential, ±0.5 kcal/mol)

ion formed: atom | proton affinity (kcal/mol)
- NC(=[OH+])C1CCCC(Cl)O1: O | 209.3